Computed conformers (isolated molecules, atoms numbered as in the SMILES, hydrogens last, from a machine-learned potential, ±0.4 kJ/mol):

**NCN1CCN([N+](=O)[O-])CC1**

| conformer | shape | relative energy (kJ/mol) |
| --- | --- | --- |
| 1 | H12-N1-C2-N3 -169°; N1-C2-N3-C4 67°; C5-N6-N7-O8 -159° | 0.0 |
| 2 | H12-N1-C2-N3 49°; N1-C2-N3-C4 69°; C5-N6-N7-O8 -158° | 0.2 |
| 3 | H12-N1-C2-N3 61°; N1-C2-N3-C4 63°; C5-N6-N7-O8 159° | 1.3 |
| 4 | H12-N1-C2-N3 72°; N1-C2-N3-C4 -69°; C5-N6-N7-O8 26° | 2.1 |
| 5 | H12-N1-C2-N3 169°; N1-C2-N3-C4 170°; C5-N6-N7-O8 158° | 2.2 |

**NN1CCN(C=O)CC1**

| conformer | shape | relative energy (kJ/mol) |
| --- | --- | --- |
| 1 | H10-N1-N2-C3 -78°; C4-N5-C6-O7 3° | 0.0 |
| 2 | H10-N1-N2-C3 -180°; C4-N5-C6-O7 -178° | 10.6 |
| 3 | H10-N1-N2-C3 92°; C4-N5-C6-O7 179° | 12.8 |
| 4 | H10-N1-N2-C3 -90°; C4-N5-C6-O7 1° | 14.4 |

**NN1CCN(F)CC1**

| conformer | shape | relative energy (kJ/mol) |
| --- | --- | --- |
| 1 | H9-N1-N2-C3 -80°; N1 on N2 equatorial; F6 on N5 axial | 0.0 |
| 2 | H9-N1-N2-C3 -89°; N1 on N2 axial; F6 on N5 equatorial | 6.1 |
| 3 | H9-N1-N2-C3 178°; N1 on N2 equatorial; F6 on N5 axial | 10.6 |
| 4 | H9-N1-N2-C3 175°; N1 on N2 axial; F6 on N5 equatorial | 14.6 |

**NN1CCN(S)CC1**

| conformer | shape | relative energy (kJ/mol) |
| --- | --- | --- |
| 1 | H9-N1-N2-C3 76°; C4-N5-S6-H15 -65°; N1 on N2 equatorial; S6 on N5 equatorial | 0.0 |
| 2 | H9-N1-N2-C3 -76°; C4-N5-S6-H15 -66°; N1 on N2 equatorial; S6 on N5 axial | 8.0 |
| 3 | H9-N1-N2-C3 -176°; C4-N5-S6-H15 64°; N1 on N2 equatorial; S6 on N5 equatorial | 10.2 |
| 4 | H9-N1-N2-C3 -82°; C4-N5-S6-H15 118°; N1 on N2 equatorial; S6 on N5 equatorial | 10.9 |
| 5 | H9-N1-N2-C3 -177°; C4-N5-S6-H15 -66°; N1 on N2 equatorial; S6 on N5 axial | 17.3 |

**NN1CCN([N+](=O)[O-])CC1**

| conformer | shape | relative energy (kJ/mol) |
| --- | --- | --- |
| 1 | H11-N1-N2-C3 162°; C4-N5-N6-O7 -158° | 0.0 |
| 2 | H11-N1-N2-C3 76°; C4-N5-N6-O7 158° | 0.7 |
| 3 | H11-N1-N2-C3 -178°; C4-N5-N6-O7 -24° | 9.5 |
| 4 | H11-N1-N2-C3 -32°; C4-N5-N6-O7 -23° | 10.8 |
| 5 | H11-N1-N2-C3 177°; C4-N5-N6-O7 157° | 11.5 |

**O=C(O)N1CCN(C2CC2)CC1**

| conformer | shape | relative energy (kJ/mol) |
| --- | --- | --- |
| 1 | O1-C2-O3-H13 1°; O1-C2-N4-C5 5°; C6-N7-C8-C9 -82° | 0.0 |
| 2 | O1-C2-O3-H13 1°; O1-C2-N4-C5 4°; C6-N7-C8-C9 81° | 0.0 |
| 3 | O1-C2-O3-H13 1°; O1-C2-N4-C5 5°; C6-N7-C8-C9 50° | 16.4 |
| 4 | O1-C2-O3-H13 -1°; O1-C2-N4-C5 -176°; C6-N7-C8-C9 23° | 16.7 |
| 5 | O1-C2-O3-H13 -174°; O1-C2-N4-C5 9°; C6-N7-C8-C9 152° | 30.3 |